Computed conformers of CC[C@@H]1C[C@@H](C)C[C@H]2[C@@H]1[C@@H](C)CC[C@H]2C(F)(F)F (isolated molecules, atoms numbered as in the SMILES, hydrogens last, ±0.004 eV):

conformer  shape                                                                                                                                                                                              ΔE (eV)
1          C1-C2-C3-C4 -171°; C13-C14-C15-F16 -68°; C2 on C3 equatorial; C6 on C5 axial; C14 on C8 equatorial; C10 on C9 axial; C7 on C8 axial; C3 on C9 equatorial; C11 on C10 axial; C15 on C14 equatorial  0.000
2          C1-C2-C3-C4 -65°; C13-C14-C15-F16 52°; C2 on C3 equatorial; C6 on C5 axial; C14 on C8 equatorial; C10 on C9 axial; C7 on C8 axial; C3 on C9 equatorial; C11 on C10 axial; C15 on C14 equatorial    0.016
3          C1-C2-C3-C4 48°; C13-C14-C15-F16 52°; C2 on C3 equatorial; C6 on C5 axial; C14 on C8 equatorial; C10 on C9 axial; C7 on C8 axial; C3 on C9 equatorial; C11 on C10 axial; C15 on C14 equatorial     0.136
4          C1-C2-C3-C4 -71°; C13-C14-C15-F16 54°                                                                                                                                                              0.257
5          C1-C2-C3-C4 -162°; C13-C14-C15-F16 54°                                                                                                                                                             0.272